**Conformers, computed (isolated molecules, atoms numbered as in the SMILES, hydrogens last, from a machine-learned potential, ±0.1 kcal/mol)**

O=C(N[C@H]1C[C@@H]2CCC[C@H]2S1)c1ncnc2ccccc12:

{"conformer": "1", "shape": "O1-C2-N3-C4 -1°; C2-N3-C4-C5 82°; O1-C2-C12-N13 -177°", "energy_above_the_lowest_kcal_per_mol": 0.00}
{"conformer": "2", "shape": "O1-C2-N3-C4 -3°; C2-N3-C4-C5 84°; O1-C2-C12-N13 -176°", "energy_above_the_lowest_kcal_per_mol": 0.01}
{"conformer": "3", "shape": "O1-C2-N3-C4 -1°; C2-N3-C4-C5 88°; O1-C2-C12-N13 -172°", "energy_above_the_lowest_kcal_per_mol": 0.06}
{"conformer": "4", "shape": "O1-C2-N3-C4 -8°; C2-N3-C4-C5 162°; O1-C2-C12-N13 176°", "energy_above_the_lowest_kcal_per_mol": 0.87}

O=C(N[C@H]1C[C@@H]2CCC[C@@H]2S1)c1ncnc2ccccc12:

{"conformer": "1", "shape": "O1-C2-N3-C4 -4°; C2-N3-C4-C5 80°; O1-C2-C12-N13 -178°", "energy_above_the_lowest_kcal_per_mol": 0.00}
{"conformer": "2", "shape": "O1-C2-N3-C4 -3°; C2-N3-C4-C5 80°; O1-C2-C12-N13 -174°", "energy_above_the_lowest_kcal_per_mol": 0.05}
{"conformer": "3", "shape": "O1-C2-N3-C4 -4°; C2-N3-C4-C5 120°; O1-C2-C12-N13 179°", "energy_above_the_lowest_kcal_per_mol": 0.45}
{"conformer": "4", "shape": "O1-C2-N3-C4 -4°; C2-N3-C4-C5 79°; O1-C2-C12-N13 176°", "energy_above_the_lowest_kcal_per_mol": 0.71}
{"conformer": "5", "shape": "O1-C2-N3-C4 -8°; C2-N3-C4-C5 163°; O1-C2-C12-N13 173°", "energy_above_the_lowest_kcal_per_mol": 1.33}

O=C(N[C@H]1C[C@H]2CCC[C@H]3C[C@]32CO1)c1ccncc1:

{"conformer": "1", "shape": "O1-C2-N3-C4 -1°; C2-N3-C4-C5 79°; O1-C2-C15-C16 156°", "energy_above_the_lowest_kcal_per_mol": 0.00}
{"conformer": "2", "shape": "O1-C2-N3-C4 -4°; C2-N3-C4-C5 82°; O1-C2-C15-C16 -157°", "energy_above_the_lowest_kcal_per_mol": 0.00}
{"conformer": "3", "shape": "O1-C2-N3-C4 -169°; C2-N3-C4-C5 138°; O1-C2-C15-C16 40°", "energy_above_the_lowest_kcal_per_mol": 1.47}
{"conformer": "4", "shape": "O1-C2-N3-C4 -9°; C2-N3-C4-C5 149°; O1-C2-C15-C16 -156°", "energy_above_the_lowest_kcal_per_mol": 1.51}
{"conformer": "5", "shape": "O1-C2-N3-C4 -5°; C2-N3-C4-C5 81°; O1-C2-C15-C16 -160°", "energy_above_the_lowest_kcal_per_mol": 1.73}

O=C(N[C@H]1C[C@H]2CCC[C@@H]3C[C@]23CO1)c1ccncc1:

{"conformer": "1", "shape": "O1-C2-N3-C4 -6°; C2-N3-C4-C5 82°; O1-C2-C15-C16 21°", "energy_above_the_lowest_kcal_per_mol": 0.00}
{"conformer": "2", "shape": "O1-C2-N3-C4 0°; C2-N3-C4-C5 77°; O1-C2-C15-C16 155°", "energy_above_the_lowest_kcal_per_mol": 0.06}
{"conformer": "3", "shape": "O1-C2-N3-C4 -9°; C2-N3-C4-C5 79°; O1-C2-C15-C16 19°", "energy_above_the_lowest_kcal_per_mol": 1.97}
{"conformer": "4", "shape": "O1-C2-N3-C4 -8°; C2-N3-C4-C5 77°; O1-C2-C15-C16 -20°", "energy_above_the_lowest_kcal_per_mol": 2.25}
{"conformer": "5", "shape": "O1-C2-N3-C4 10°; C2-N3-C4-C5 -64°; O1-C2-C15-C16 -152°", "energy_above_the_lowest_kcal_per_mol": 2.80}

O=C(N[C@H]1C[C@H]2CCCC[C@H]21)[C@H]1CCC[C@H]2N[C@H]2C1:

{"conformer": "1", "shape": "O1-C2-N3-C4 -9°; C2-N3-C4-C5 -169°; O1-C2-C12-C13 26°", "energy_above_the_lowest_kcal_per_mol": 0.00}
{"conformer": "2", "shape": "O1-C2-N3-C4 6°; C2-N3-C4-C5 87°; O1-C2-C12-C13 -91°", "energy_above_the_lowest_kcal_per_mol": 0.29}
{"conformer": "3", "shape": "O1-C2-N3-C4 -3°; C2-N3-C4-C5 -175°; O1-C2-C12-C13 -72°", "energy_above_the_lowest_kcal_per_mol": 1.94}
{"conformer": "4", "shape": "O1-C2-N3-C4 -4°; C2-N3-C4-C5 169°; O1-C2-C12-C13 145°", "energy_above_the_lowest_kcal_per_mol": 2.02}
{"conformer": "5", "shape": "O1-C2-N3-C4 -1°; C2-N3-C4-C5 168°; O1-C2-C12-C13 -83°", "energy_above_the_lowest_kcal_per_mol": 2.03}

O=C(N[C@H]1C[C@H]2CCCC[C@H]21)[C@H]1CCC[C@H]2N[C@@H]2C1:

{"conformer": "1", "shape": "O1-C2-N3-C4 -8°; C2-N3-C4-C5 -179°; O1-C2-C12-C13 -49°", "energy_above_the_lowest_kcal_per_mol": 0.00}
{"conformer": "2", "shape": "O1-C2-N3-C4 -5°; C2-N3-C4-C5 -172°; O1-C2-C12-C13 -19°", "energy_above_the_lowest_kcal_per_mol": 0.17}
{"conformer": "3", "shape": "O1-C2-N3-C4 1°; C2-N3-C4-C5 120°; O1-C2-C12-C13 -78°", "energy_above_the_lowest_kcal_per_mol": 0.44}
{"conformer": "4", "shape": "O1-C2-N3-C4 -6°; C2-N3-C4-C5 176°; O1-C2-C12-C13 136°", "energy_above_the_lowest_kcal_per_mol": 1.31}